# Computed proton affinities (isolated molecules, 298.15 K, from a machine-learned potential, ±0.02 eV)

## CCc1nccc(C(F)(F)F)n1

ion formed	atom	proton affinity (eV)
CCc1nc(C(F)(F)F)cc[nH+]1	N	9.131
CCc1nccc(C(F)(F)F)[nH+]1	N	9.067

## CC(=O)OC1CCC(Cl)C1

ion formed	atom	proton affinity (eV)
CC(=[OH+])OC1CCC(Cl)C1	O	8.700
CC(=O)[OH+]C1CCC(Cl)C1	O	8.147

## CC(C)(C)c1cc(Br)[nH]n1

ion formed	atom	proton affinity (eV)
CC(C)(C)c1cc(Br)[nH][nH+]1	N	9.460

## CC(CC(N)=O)N[N+](=O)[O-]

ion formed	atom	proton affinity (eV)
CC(CC(N)=[OH+])N[N+](=O)[O-]	O	9.129

## CS(=O)(=O)CNC(=O)NCC1CC1

ion formed	atom	proton affinity (eV)
CS(=O)(=O)CNC(=[OH+])NCC1CC1	O	9.479

## CC(C)(C)c1csc(S(C)(=O)=O)n1

ion formed	atom	proton affinity (eV)
CC(C)(C)c1csc(S(C)(=O)=O)[nH+]1	N	9.337
CC(C)(C)c1csc(S(C)(=O)=[OH+])n1	O	8.554

## CSC1CN(C=O)CO1

ion formed	atom	proton affinity (eV)
CSC1CN(C=[OH+])CO1	O	9.156
C[SH+]C1CN(C=O)CO1	S	8.589
CSC1CN(C=O)C[OH+]1	O	8.186

## CC1CC(C2CC2)CCC1=O

ion formed	atom	proton affinity (eV)
CC1CC(C2CC2)CCC1=[OH+]	O	8.834

## CC(C)C1C(C)(C(F)(F)F)CCC(C)(C)C1(Br)C(N)=O

ion formed	atom	proton affinity (eV)
CC(C)C1C(C)(C(F)(F)F)CCC(C)(C)C1(Br)C(N)=[OH+]	O	9.036

## CN(c1ccccc1)C1CCCCSC1

ion formed	atom	proton affinity (eV)
C[NH+](c1ccccc1)C1CCCCSC1	N	9.947
CN(c1ccccc1)C1CCCC[SH+]C1	S	9.131

## COc1ccc(C#N)cc1S(C)(=O)=O

ion formed	atom	proton affinity (eV)
COc1ccc(C#N)cc1S(C)(=O)=[OH+]	O	8.500
COc1ccc(C#[NH+])cc1S(C)(=O)=O	N	8.497